Reaction thermochemistry (calculated, isolated molecules, 298.15 K, ±0.6 kcal/mol):

{"reaction": "N#CCC(=O)C(=O)CCCl + O → N#CCC(=O)C(O)(O)CCCl", "type": "hydration of the carbonyl group", "reaction_enthalpy_kcal_per_mol": -8.8, "delta_g_kcal_per_mol": 3.4, "log10_k": -2.5}
{"reaction": "N#CCC(=O)C(=O)CCCl + CO → COC(O)(CC#N)C(=O)CCCl", "type": "addition of methanol to the carbonyl group", "reaction_enthalpy_kcal_per_mol": -15.0, "delta_g_kcal_per_mol": -1.1, "log10_k": 0.8}
{"reaction": "C=CN(C)CC=O + C → C=CN(C)CC + C=O", "type": "exchange of groups with methane", "reaction_enthalpy_kcal_per_mol": 8.9, "delta_g_kcal_per_mol": 7.8, "log10_k": -5.8}
{"reaction": "C=CN(C)CC=O + ClCl → C=CN(CCl)CC=O + Cl", "type": "chlorination of a saturated carbon", "reaction_enthalpy_kcal_per_mol": -32.4, "delta_g_kcal_per_mol": -32.1, "log10_k": 23.5}